Calculated positions (Å) and forces (eV/Å, ±0.009), distorted molecules. Atoms in the order of the SMILES, hydrogens last

**FC(F)(F)[C@H]1CC[C@H]1Cl**

Energy above the relaxed shape: 0.770 eV

atom x y z Fx Fy Fz
F1 2.224 1.344 0.409 -0.014 0.015 -0.042
C2 1.195 0.679 0.958 0.102 -0.041 0.164
F3 0.966 1.227 2.151 -0.034 -0.027 -0.089
F4 1.610 -0.576 1.160 -0.046 0.033 -0.032
C5 -0.007 0.764 0.056 -0.002 0.006 0.488
C6 0.187 -0.021 -1.267 -0.223 0.030 0.159
C7 -0.650 -1.183 -0.680 -0.088 -0.331 0.426
C8 -1.183 -0.192 0.360 0.059 -0.526 1.254
Cl9 -1.530 -0.886 2.337 0.504 1.083 -3.038
H10 -0.266 1.817 -0.016 -0.032 -0.028 0.031
H11 -0.307 0.477 -2.095 -0.019 0.003 0.012
H12 1.215 -0.241 -1.539 0.011 -0.037 0.057
H13 -0.019 -1.935 -0.215 0.049 -0.004 -0.058
H14 -1.385 -1.659 -1.320 -0.041 -0.004 0.048
H15 -2.108 0.271 0.031 -0.228 -0.173 0.619

**CN(/C=C/CF)CCCl**

Energy above the relaxed shape: 6.992 eV

atom x y z Fx Fy Fz
C1 1.447 -0.280 -1.049 4.678 -9.907 3.344
N2 0.913 0.145 0.117 -3.522 3.110 -1.771
C3 -0.282 0.659 -0.125 -4.367 4.194 4.728
C4 -0.931 0.781 -1.220 -5.069 0.173 -4.023
C5 -2.397 1.437 -1.329 4.265 -5.508 -5.441
F6 -3.355 0.104 -1.629 2.086 3.736 0.694
C7 1.067 -0.299 1.358 8.790 5.888 6.466
C8 0.585 -1.481 1.932 -0.237 -6.470 -4.348
Cl9 1.036 -2.127 3.473 -0.305 0.985 0.745
H10 2.549 -0.682 -0.636 -2.223 0.991 -1.731
H11 1.525 0.197 -1.899 0.136 3.714 -3.514
H12 0.944 -1.312 -1.356 0.857 1.648 0.233
H13 -1.051 1.383 0.726 3.166 -2.445 -1.422
H14 -0.767 0.232 -2.136 0.591 0.052 -0.130
H15 -2.625 1.860 -0.469 -1.972 1.933 3.626
H16 -2.199 2.041 -2.268 -1.825 -0.609 1.098
H17 0.817 0.591 2.113 -0.006 -1.479 -1.518
H18 2.348 -0.124 1.475 -2.898 -1.253 0.228
H19 1.172 -2.439 1.203 -2.347 2.583 1.522
H20 -0.485 -1.375 1.618 0.205 -1.337 1.216